Computed heats of reaction (gas phase, 298.15 K, ±0.5 to 1.1 kcal/mol)

| reaction | ΔH (kcal/mol) |
| --- | --- |
| CN1CCOC([N+](=O)[O-])C1 + 3 [H][H] → CN1CCOC(N)C1 + 2 O | -109.3 |
| C#CC(C)CCO + C → C#CC + CCCCO | 4.1 |
| CC(=O)Nc1cnc(C#CN2CCCNC2)nc1 + ClCl → CC(=O)Nc1cnc(C#CN2CNCC(Cl)C2)nc1 + Cl | -30.1 |
| Nc1cc([N+](=O)[O-])on1 + O[N+](=O)[O-] → Nc1noc([N+](=O)[O-])c1[N+](=O)[O-] + O | -18.2 |
| CCC1CCCC(N(C)C)C1 + ClCl → CCC1CC(Cl)CC(N(C)C)C1 + Cl | -32.1 |
| COC(=O)c1cnc(O)nc1 + O → CO + O=C(O)c1cnc(O)nc1 | 5.2 |
| CN(C)c1nc2ccc(-c3ccccc3)cc2[nH]1 + O[N+](=O)[O-] → CN(C)c1nc2c([N+](=O)[O-])cc(-c3ccccc3)cc2[nH]1 + O | -27.7 |
| N#Cc1ccc(C=C=O)cc1 + C → C=C=O + Cc1ccc(C#N)cc1 | 3.5 |